Bonds broken and formed, computed (gas phase, 298.15 K, bond dissociation enthalpies in kJ/mol, ±2 kJ/mol)

Cc1cc2cccc(Br)c2[nH]1 + ClCl → CCl + Clc1cc2cccc(Br)c2[nH]1; broken C-C in Cc1cc2cccc(Br)c2[nH]1 468, Cl-Cl in ClCl 242; formed C-Cl in CCl 350, C-Cl in Clc1cc2cccc(Br)c2[nH]1 425; ΔH 710 - 775 = -65 kJ/mol

O=C(CCCc1ccccc1)OO + ClCl → ClCc1ccccc1 + O=C(CCCl)OO; broken C-C in O=C(CCCc1ccccc1)OO 330, Cl-Cl in ClCl 242; formed C-Cl in ClCc1ccccc1 300, C-Cl in O=C(CCCl)OO 351; ΔH 572 - 651 = -79 kJ/mol

CC(=O)CNC(N)=O + N → NNC(N)=O + CC(C)=O; broken N-C in CC(=O)CNC(N)=O 366, N-H in N 449; formed N-N in NNC(N)=O 304, C-H in CC(C)=O 403; ΔH 815 - 707 = 108 kJ/mol

COC(=O)c1cccnc1O + ClCl → COC(=O)c1c(Cl)ccnc1O + Cl; broken C-H in COC(=O)c1cccnc1O 473, Cl-Cl in ClCl 242; formed C-Cl in COC(=O)c1c(Cl)ccnc1O 382, H-Cl in Cl 431; ΔH 715 - 813 = -98 kJ/mol

N#CC(Cc1ccc(N)cc1)c1ccc(F)cc1 + CCl → C + N#CC(Cc1ccc(N)c(Cl)c1)c1ccc(F)cc1; broken H-C in N#CC(Cc1ccc(N)cc1)c1ccc(F)cc1 474, C-Cl in CCl 350; formed H-C in C 438, C-Cl in N#CC(Cc1ccc(N)c(Cl)c1)c1ccc(F)cc1 413; ΔH 824 - 851 = -27 kJ/mol